## Conformers, calculated (gas phase, atoms numbered as in the SMILES, hydrogens last, machine-learned potential, ±0.1 kcal/mol)

### COCCC[C@@H](Br)C(N)=O

conformer  shape                                                                                       relative energy (kcal/mol)
1          C1-O2-C3-C4 -179°; O2-C3-C4-C5 -52°; C3-C4-C5-C6 -57°; C4-C5-C6-Br7 179°; C5-C6-C8-N9 -80°  0.00
2          C1-O2-C3-C4 -170°; O2-C3-C4-C5 75°; C3-C4-C5-C6 -63°; C4-C5-C6-Br7 -57°; C5-C6-C8-N9 -154°  0.04
3          C1-O2-C3-C4 -180°; O2-C3-C4-C5 62°; C3-C4-C5-C6 -180°; C4-C5-C6-Br7 176°; C5-C6-C8-N9 -80°  0.66
4          C1-O2-C3-C4 -178°; O2-C3-C4-C5 63°; C3-C4-C5-C6 -179°; C4-C5-C6-Br7 169°; C5-C6-C8-N9 171°  0.98
5          C1-O2-C3-C4 78°; O2-C3-C4-C5 69°; C3-C4-C5-C6 -54°; C4-C5-C6-Br7 179°; C5-C6-C8-N9 165°     1.04

### COCCC[C@@H](Br)CCO

conformer  shape                                                                                                                       relative energy (kcal/mol)
1          C1-O2-C3-C4 -180°; O2-C3-C4-C5 79°; C3-C4-C5-C6 -57°; C4-C5-C6-Br7 174°; C5-C6-C8-C9 162°; hydrogen bond O10-H···O2 2.05 Å  0.00
2          C1-O2-C3-C4 -179°; O2-C3-C4-C5 53°; C3-C4-C5-C6 52°; C4-C5-C6-Br7 60°; C5-C6-C8-C9 170°                                     0.19
3          C1-O2-C3-C4 179°; O2-C3-C4-C5 54°; C3-C4-C5-C6 52°; C4-C5-C6-Br7 60°; C5-C6-C8-C9 -59°                                      1.70
4          C1-O2-C3-C4 -179°; O2-C3-C4-C5 -178°; C3-C4-C5-C6 177°; C4-C5-C6-Br7 65°; C5-C6-C8-C9 171°                                  1.76
5          C1-O2-C3-C4 179°; O2-C3-C4-C5 62°; C3-C4-C5-C6 178°; C4-C5-C6-Br7 -69°; C5-C6-C8-C9 58°                                     2.13

### COCCC[C@@H](Br)CO

conformer  shape                                                                                        relative energy (kcal/mol)
1          C1-O2-C3-C4 -179°; O2-C3-C4-C5 -61°; C3-C4-C5-C6 179°; C4-C5-C6-Br7 66°; C5-C6-C8-O9 177°    0.00
2          C1-O2-C3-C4 179°; O2-C3-C4-C5 -61°; C3-C4-C5-C6 178°; C4-C5-C6-Br7 65°; C5-C6-C8-O9 -58°     0.39
3          C1-O2-C3-C4 -178°; O2-C3-C4-C5 -53°; C3-C4-C5-C6 -55°; C4-C5-C6-Br7 -179°; C5-C6-C8-O9 -54°  1.10
4          C1-O2-C3-C4 179°; O2-C3-C4-C5 -64°; C3-C4-C5-C6 178°; C4-C5-C6-Br7 -67°; C5-C6-C8-O9 172°    1.46
5          C1-O2-C3-C4 179°; O2-C3-C4-C5 61°; C3-C4-C5-C6 173°; C4-C5-C6-Br7 64°; C5-C6-C8-O9 65°       2.17